Computed heats of reaction (gas phase, 298.15 K, from a machine-learned potential, ±0.6 kcal/mol)

| reaction | reaction enthalpy (kcal/mol) |
| --- | --- |
| CC(=O)C(O)C1CC1 + NO (hydroxylamine) → CC(=NO)C(O)C1CC1 + O (water) | -9.4 |
| CC(=O)C(O)C1CC1 + O (water) → CC(O)(O)C(O)C1CC1 | -6.5 |
| CC(=O)C(O)C1CCC1 + C (methane) → CC(C)=O (acetone) + OCC1CCC1 (hydroxymethylcyclobutane) | 8.2 |
| CC(=O)C(O)C1CCC1 → CC(=O)C=C1CCC1 + O (water) | 10.1 |
| CC(=O)C(O)C1CO1 + O (water) → CC(O)(O)C(O)C1CO1 | -6.2 |
| CC(=O)C(O)C1CO1 + C (methane) → CC(C)=O (acetone) + OCC1CO1 (hydroxymethyloxirane) | 5.8 |
| CC(=O)C(O)CN + C (methane) → CC(=O)C(C)O + CN (methylamine) | 6.6 |
| CC(=O)C(O)CN → CC(=O)C(=O)CN + [H][H] (hydrogen) | 21.4 |
| CC(=O)C(O)F + CO (methanol) → COC(C)(O)C(O)F | -12.6 |
| CC(=O)C(O)F + NO (hydroxylamine) → CC(=NO)C(O)F + O (water) | -11.4 |
| CC(=O)C(O)Oc1ccccc1 + [H][H] (hydrogen) → CC(O)C(O)Oc1ccccc1 | -17.9 |
| CC(=O)C(O)Oc1ccccc1 → CC(=O)C(=O)Oc1ccccc1 + [H][H] (hydrogen) | 12.2 |
| CC(=O)C(O)S(C)=O + ClCl (chlorine) → CS(=O)C(O)C(=O)CCl + Cl (hydrogen chloride) | -23.4 |
| CC(=O)C(O)S(C)=O + ClCl (chlorine) → CC(=O)C(O)(Cl)S(C)=O + Cl (hydrogen chloride) | -29.2 |
| CC(=O)C(O)[N+](=O)[O-] + C#N (hydrogen cyanide) → CC(O)(C#N)C(O)[N+](=O)[O-] | -10.6 |
| CC(=O)C(O)[N+](=O)[O-] + O (water) → CC(O)(O)C(O)[N+](=O)[O-] | -8.5 |